# Tautomers, calculated (isolated molecules, 298.15 K, ±2 kJ/mol)

{"tautomer_a": "COC(=O)C=CC=C(O)CC(C)(C)C", "tautomer_b": "COC(=O)CC=CC(=O)CC(C)(C)C", "delta_h_a_to_b_kj_per_mol": -15, "delta_g_a_to_b_kj_per_mol": -17}
{"tautomer_a": "COC(=O)C=CCC(=O)CC(C)(C)C", "tautomer_b": "COC(=O)CC=CC(=O)CC(C)(C)C", "delta_h_a_to_b_kj_per_mol": -1, "delta_g_a_to_b_kj_per_mol": -3}
{"tautomer_a": "COC(=O)C=CCC(O)=CC(C)(C)C", "tautomer_b": "COC(=O)CC=CC(=O)CC(C)(C)C", "delta_h_a_to_b_kj_per_mol": -42, "delta_g_a_to_b_kj_per_mol": -46}
{"tautomer_a": "COC(O)=CC=CC(=O)CC(C)(C)C", "tautomer_b": "COC(=O)CC=CC(=O)CC(C)(C)C", "delta_h_a_to_b_kj_per_mol": -73, "delta_g_a_to_b_kj_per_mol": -75}
{"tautomer_a": "COC(O)=CC=CC(=O)C=C(C)O", "tautomer_b": "COC(=O)CC=CC(=O)CC(C)=O", "delta_h_a_to_b_kj_per_mol": -74, "delta_g_a_to_b_kj_per_mol": -78}
{"tautomer_a": "COC(=O)C=CCC(O)=CC(C)=O", "tautomer_b": "COC(=O)CC=CC(=O)CC(C)=O", "delta_h_a_to_b_kj_per_mol": 11, "delta_g_a_to_b_kj_per_mol": 8}
{"tautomer_a": "C=C(O)C=C(O)C=CC=C(O)OC", "tautomer_b": "COC(=O)CC=CC(=O)CC(C)=O", "delta_h_a_to_b_kj_per_mol": -139, "delta_g_a_to_b_kj_per_mol": -145}
{"tautomer_a": "COC(=O)CC=CC(=O)C=C(C)O", "tautomer_b": "COC(=O)CC=CC(=O)CC(C)=O", "delta_h_a_to_b_kj_per_mol": 14, "delta_g_a_to_b_kj_per_mol": 10}